Calculated reaction energies (isolated molecules, 298.15 K, ±0.03 eV):

reaction	type	heat of reaction (eV)	Gibbs energy of reaction (eV)
CS(=O)(=O)C1CCCC(CN)C1 + ClCl → NCC1CCCC(S(=O)(=O)CCl)C1 + Cl	chlorination of a saturated carbon	-0.994	-0.959
CS(=O)(=O)C1CCCC(CN)C1 + C → CC1CCCC(S(C)(=O)=O)C1 + CN	exchange of groups with methane	0.180	0.096
CS(=O)(=O)CNC(=O)CC1CC1 + ClCl → CS(=O)(=O)CNC(=O)CC1CC1Cl + Cl	chlorination of a saturated carbon	-1.228	-1.172
CS(=O)(=O)CNC(=O)CC1CC1 + ClCl → O=C(CC1CC1)NCS(=O)(=O)CCl + Cl	chlorination of a saturated carbon	-0.933	-0.892
NC(=O)C=CC(=O)O + C → CC=CC(N)=O + O=CO	exchange of groups with methane	0.322	0.215
NC(=O)C=CC(=O)O + C=CC=C → NC(=O)C1CC=CCC1C(=O)O	Diels-Alder reaction with 1,3-butadiene	-1.746	-1.077
CN(C)c1ccc(C(F)(F)F)o1 + ClCl → CN(CCl)c1ccc(C(F)(F)F)o1 + Cl	chlorination of a saturated carbon	-1.383	-1.341
CN(C)c1ccc(C(F)(F)F)o1 + ClCl → CN(C)c1cc(Cl)c(C(F)(F)F)o1 + Cl	chlorination of the aromatic ring	-1.063	-1.040
COCc1cccnc1COC + O[N+](=O)[O-] → COCc1ccc([N+](=O)[O-])nc1COC + O	nitration of the aromatic ring with nitric acid	-1.262	-1.205
COCc1cccnc1COC + ClCl → COCc1cc(Cl)cnc1COC + Cl	chlorination of the aromatic ring	-1.250	-1.230
CC(=O)NC1C=C(C(C)=O)C1 + Br → CC(=O)NC1CC(C(C)=O)C1Br	addition of hydrogen bromide to the C=C bond	-0.913	-0.416
CC(=O)NC1C=C(C(C)=O)C1 + BrBr → CC(=O)NC1CC(Br)(C(C)=O)C1Br	addition of bromine to the C=C bond	-1.373	-0.826
c1ncc(C2CC2)[nH]1 + ClCl → ClC1(c2cnc[nH]2)CC1 + Cl	chlorination of a saturated carbon	-1.257	-1.225
c1ncc(C2CC2)[nH]1 + O[N+](=O)[O-] → O=[N+]([O-])c1nc[nH]c1C1CC1 + O	nitration of the aromatic ring with nitric acid	-1.237	-1.171
C#CC1CCC(CO)CC1 + C → C#CC1CCC(C)CC1 + CO	exchange of groups with methane	0.223	0.142
C#CC1CCC(CO)CC1 → C#CC1CCC(=C)CC1 + O	loss of water	0.295	-0.183
C=CC(C)(C)C[N+](=O)[O-] + C → C=CC + CC(C)C[N+](=O)[O-]	exchange of groups with methane	0.125	-0.001
C=CC(C)(C)C[N+](=O)[O-] + Br → CC(C)(CCBr)C[N+](=O)[O-]	addition of hydrogen bromide to the C=C bond	-0.718	-0.250
CC(=O)NC(C=O)CC#N + O → CC(=O)NC(CC#N)C(O)O	hydration of the carbonyl group	-0.410	0.105
CC(=O)NC(C=O)CC#N + O → CC(=O)O + N#CCC(N)C=O	hydrolysis of the C(=O)-N bond	0.233	0.164
CC(=O)OCC(O)CCO → CC(=O)OCC=CCO + O	loss of water	0.572	0.087
CC(=O)OCC(O)CCO → CC(=O)OCC(O)CC=O + [H][H]	loss of hydrogen from the alcohol	0.793	0.421